**Vibrations of CN(CCC#N)C(=O)CCC#N, C8H11N3O (computed, isolated molecules, harmonic)**

Vibrational wavenumbers, cm⁻¹: 23, 54, 64, 88, 96, 113, 144, 163, 191, 243, 311, 347, 367, 369, 404, 469, 533, 570, 598, 630, 790, 801, 832, 902, 957, 992, 1041, 1042, 1064, 1076, 1155, 1158, 1195, 1219, 1260, 1288, 1326, 1328, 1366, 1395, 1405, 1461, 1473, 1476, 1481, 1485, 1502, 1512, 1546, 1709, 2296, 2298, 3041, 3055, 3073, 3075, 3091, 3100, 3111, 3126, 3136, 3139, 3181
Zero-point energy: 5.067 eV
Entropy at 298.15 K (vibrations below 60 cm^-1 counted as 60): 483.6 J/(mol K)
Rotational constants (GHz): 1.918, 0.412, 0.395